**Computed conformers of O=C[C@H]1CS[C@H](O)C[C@@H]1OC(F)(F)F (isolated molecules, atoms numbered as in the SMILES, hydrogens last, ±0.4 kJ/mol)**

conformer	shape	energy above the lowest (kJ/mol)
1	O1-C2-C3-C4 -2°; S5-C6-O7-H20 62°; C8-C9-O10-C11 105°; C9-O10-C11-F12 -57°; C2 on C3 equatorial; O7 on C6 equatorial; O10 on C9 equatorial	0.0
2	O1-C2-C3-C4 -120°; S5-C6-O7-H20 54°; C8-C9-O10-C11 97°; C9-O10-C11-F12 -56°	7.8
3	O1-C2-C3-C4 -10°; S5-C6-O7-H20 52°; C8-C9-O10-C11 102°; C9-O10-C11-F12 64°	9.3
4	O1-C2-C3-C4 -119°; S5-C6-O7-H20 52°; C8-C9-O10-C11 151°; C9-O10-C11-F12 -176°	10.8